## Dissociation curves (computed, isolated molecules, molecules kept rigid in the shapes that they have in contact, zero with the same shapes far apart, from a machine-learned potential, ±0.1 kcal/mol)

### Nc1cncs1 and c1ccsc1, S···C

{"distance_angstrom": 3.26, "energy_kcal_per_mol": -2.6}
{"distance_angstrom": 3.46, "energy_kcal_per_mol": -4.2}
{"distance_angstrom": 3.66, "energy_kcal_per_mol": -4.6}
{"distance_angstrom": 3.86, "energy_kcal_per_mol": -4.4}
{"distance_angstrom": 4.06, "energy_kcal_per_mol": -3.9}
{"distance_angstrom": 4.36, "energy_kcal_per_mol": -3.1}
{"distance_angstrom": 4.66, "energy_kcal_per_mol": -2.4}
{"distance_angstrom": 5.16, "energy_kcal_per_mol": -1.5}
{"distance_angstrom": 5.66, "energy_kcal_per_mol": -0.9}
{"distance_angstrom": 6.66, "energy_kcal_per_mol": -0.4}
{"distance_angstrom": 7.66, "energy_kcal_per_mol": -0.2}
{"distance_angstrom": 9.66, "energy_kcal_per_mol": -0.1}

### OO and FF, O···F

{"distance_angstrom": 2.26, "energy_kcal_per_mol": 0.1}
{"distance_angstrom": 2.46, "energy_kcal_per_mol": -1.2}
{"distance_angstrom": 2.66, "energy_kcal_per_mol": -1.5}
{"distance_angstrom": 2.86, "energy_kcal_per_mol": -1.3}
{"distance_angstrom": 3.06, "energy_kcal_per_mol": -1.1}
{"distance_angstrom": 3.36, "energy_kcal_per_mol": -0.7}
{"distance_angstrom": 3.66, "energy_kcal_per_mol": -0.5}
{"distance_angstrom": 4.16, "energy_kcal_per_mol": -0.2}
{"distance_angstrom": 4.66, "energy_kcal_per_mol": -0.1}
{"distance_angstrom": 5.66, "energy_kcal_per_mol": 0.0}
{"distance_angstrom": 6.66, "energy_kcal_per_mol": 0.0}
{"distance_angstrom": 8.66, "energy_kcal_per_mol": 0.0}

### C[SiH2]C(C)(C)C and CC(C)=O, C···C

{"distance_angstrom": 3.11, "energy_kcal_per_mol": -1.8}
{"distance_angstrom": 3.31, "energy_kcal_per_mol": -3.1}
{"distance_angstrom": 3.51, "energy_kcal_per_mol": -3.4}
{"distance_angstrom": 3.71, "energy_kcal_per_mol": -3.3}
{"distance_angstrom": 3.91, "energy_kcal_per_mol": -2.9}
{"distance_angstrom": 4.21, "energy_kcal_per_mol": -2.3}
{"distance_angstrom": 4.51, "energy_kcal_per_mol": -1.7}
{"distance_angstrom": 5.01, "energy_kcal_per_mol": -1.0}
{"distance_angstrom": 5.51, "energy_kcal_per_mol": -0.6}
{"distance_angstrom": 6.51, "energy_kcal_per_mol": -0.3}
{"distance_angstrom": 7.51, "energy_kcal_per_mol": -0.1}
{"distance_angstrom": 9.51, "energy_kcal_per_mol": 0.0}